# Conformers (calculated, isolated molecules, atoms numbered as in the SMILES, hydrogens last, ±0.004 eV)

## CC(C)[C@H]1C[C@@H]1/C=C\F

conformer: shape, ΔE (eV)
1: C1-C2-C4-C5 86°; C5-C6-C7-C8 149°, 0.000
2: C1-C2-C4-C5 -31°; C5-C6-C7-C8 147°, 0.062
3: C1-C2-C4-C5 -153°; C5-C6-C7-C8 77°, 0.108
4: C1-C2-C4-C5 -149°; C5-C6-C7-C8 -33°, 0.141
5: C1-C2-C4-C5 81°; C5-C6-C7-C8 -33°, 0.146

## CC[C@H](C)c1ccc(F)cc1

1: C1-C2-C3-C4 -175°; C2-C3-C5-C6 -118°, 0.000
2: C1-C2-C3-C4 -63°; C2-C3-C5-C6 -115°, 0.035
3: C1-C2-C3-C4 64°; C2-C3-C5-C6 -81°, 0.054
4: C1-C2-C3-C4 51°; C2-C3-C5-C6 1°, 0.139

## C#Cc1ncsc1OC(F)(F)F

1: S6-C7-O8-C9 -1°; C7-O8-C9-F10 -180°, 0.000
2: S6-C7-O8-C9 180°; C7-O8-C9-F10 180°, 0.086

## CC(=O)NCNC(=O)[C@H](N)[SiH3]

1: C1-C2-N4-C5 -172°; C2-N4-C5-N6 75°; N4-C5-N6-C7 67°; C5-N6-C7-O8 4°; N6-C7-C9-N10 16°, 0.000
2: C1-C2-N4-C5 169°; C2-N4-C5-N6 -71°; N4-C5-N6-C7 -66°; C5-N6-C7-O8 -6°; N6-C7-C9-N10 -14°, 0.013
3: C1-C2-N4-C5 168°; C2-N4-C5-N6 -70°; N4-C5-N6-C7 -65°; C5-N6-C7-O8 -7°; N6-C7-C9-N10 -13°, 0.014
4: C1-C2-N4-C5 -169°; C2-N4-C5-N6 66°; N4-C5-N6-C7 68°; C5-N6-C7-O8 14°; N6-C7-C9-N10 -157°, 0.036
5: C1-C2-N4-C5 171°; C2-N4-C5-N6 -64°; N4-C5-N6-C7 -68°; C5-N6-C7-O8 -13°; N6-C7-C9-N10 9°, 0.087